Calculated positions (Å) and forces (kJ/mol/Å, ±0.9), distorted molecules. Atoms in the order of the SMILES, hydrogens last

## CN(CCN)C(=O)CC#N

Energy above the relaxed shape: 46.2 kJ/mol

21
positions, forces
C 0.604 1.296 -0.603 22.3 95.7 -143.9
N 0.092 -0.035 -0.612 -19.6 -112.2 56.5
C 1.075 -1.107 -0.376 23.9 106.0 -194.2
C 1.739 -0.991 0.951 121.6 -68.5 33.9
N 0.734 -0.839 1.978 140.8 63.1 264.8
C -1.203 -0.333 -0.294 55.2 19.1 -28.9
O -1.589 -1.445 -0.018 -14.7 -77.9 19.0
C -2.215 0.788 -0.320 45.9 115.5 104.0
C -2.372 1.396 -1.616 -85.2 207.5 -565.9
N -2.488 1.878 -2.726 54.0 -206.9 494.2
H 1.549 1.303 -1.189 -52.3 4.4 51.4
H -0.088 1.944 -1.160 31.9 -6.5 18.5
H 0.765 1.736 0.374 12.2 -16.9 37.3
H 1.817 -1.031 -1.207 -28.2 3.6 65.5
H 0.579 -2.038 -0.547 -38.9 -53.1 30.8
H 2.378 -1.913 1.050 -35.7 70.6 6.1
H 2.426 -0.123 0.976 -37.6 -37.0 1.7
H 0.106 -1.603 1.961 -77.9 -79.7 -20.9
H 1.186 -0.902 2.953 -82.0 28.1 -200.1
H -1.836 1.622 0.331 -52.1 -75.9 -17.2
H -3.152 0.382 0.068 16.5 20.8 -12.6

## O=C(/C=C\CO)OCC1CC1

Energy above the relaxed shape: 716.7 kJ/mol

23
positions, forces
O 0.465 1.075 -0.635 -411.1 733.7 -672.2
C 0.803 0.318 0.102 902.6 -724.2 109.5
C 2.242 -0.524 -0.058 -391.7 871.0 -1473.3
C 3.131 -0.256 -1.137 -547.2 -99.4 167.7
C 2.522 0.562 -2.477 1878.6 49.0 671.0
O 2.604 1.797 -2.172 -308.7 716.1 170.2
O 0.312 -0.060 1.167 -285.5 -201.3 482.9
C -0.984 0.378 1.511 -170.6 478.6 100.8
C -2.114 -0.168 0.659 256.0 -50.6 -187.2
C -3.435 -0.342 1.189 -161.9 208.6 541.5
C -2.565 -1.543 1.165 -204.4 69.3 -524.1
H 2.464 -0.850 0.706 417.1 -615.5 1289.2
H 4.028 -0.816 -1.021 100.4 5.8 -65.7
H 3.542 0.383 -3.121 -261.2 10.8 44.9
H 1.848 0.191 -2.837 -1304.1 -672.7 -645.3
H 1.736 2.140 -1.726 229.5 -121.7 -108.7
H -1.054 1.673 1.392 49.9 -345.5 39.4
H -1.113 0.183 2.627 7.7 2.1 -158.0
H -1.988 0.006 -0.466 -14.9 -38.8 177.8
H -4.386 -0.115 0.708 55.1 -61.8 -41.6
H -3.527 0.117 2.334 13.5 -106.7 -279.4
H -2.076 -1.939 1.936 140.9 -116.0 310.9
H -2.782 -2.239 0.346 9.8 9.3 50.1

## C=CC/C=C/CO[C@@H](C#CC)C=C

Energy above the relaxed shape: 63.2 kJ/mol

29
positions, forces
C -2.154 -1.105 -4.560 258.4 -56.3 305.8
C -2.184 -1.501 -3.261 179.1 45.2 -143.5
C -0.939 -1.702 -2.358 -222.9 35.8 19.3
C -1.006 -0.766 -1.166 14.3 53.0 -62.0
C -1.164 -1.150 0.103 78.2 -241.7 -158.0
C -1.175 -0.265 1.214 45.0 235.9 233.4
O -0.038 -0.401 2.149 -109.4 -28.9 -96.4
C 1.204 -0.069 1.576 -46.1 134.5 42.8
C 1.282 1.414 1.271 -21.6 -112.1 -6.6
C 1.277 2.592 1.010 23.5 -107.1 5.4
C 1.379 3.977 0.673 -112.1 60.8 126.4
C 2.241 -0.402 2.582 275.4 38.3 -154.8
C 2.082 -1.024 3.718 -152.1 -37.1 137.3
H -2.978 -0.938 -5.137 -198.5 25.7 -127.3
H -1.172 -0.882 -4.945 3.8 5.0 -46.9
H -3.105 -1.697 -2.824 -150.0 -35.4 88.3
H -0.955 -2.726 -1.998 11.9 -18.5 5.3
H -0.073 -1.545 -2.942 98.8 22.8 -52.2
H -0.943 0.317 -1.393 -5.7 -64.3 14.8
H -1.150 -2.240 0.315 -18.5 70.1 -8.5
H -2.036 -0.434 1.862 5.8 6.5 -0.3
H -1.179 0.798 0.877 -13.8 -59.3 17.2
H 1.365 -0.640 0.665 10.1 0.7 -24.5
H 0.880 4.198 -0.224 -78.3 17.0 -121.7
H 0.888 4.577 1.457 41.2 -4.8 -26.4
H 2.373 4.278 0.532 138.3 41.4 11.8
H 3.308 -0.167 2.261 -145.1 -13.9 30.3
H 2.897 -1.226 4.378 36.8 -10.5 12.1
H 1.070 -1.254 4.081 53.5 -3.1 -20.5

## COC(=O)C(=O)CCC(=O)C(N)=O

Energy above the relaxed shape: 358.1 kJ/mol

22
positions, forces
C -0.583 -3.083 -3.307 265.0 415.5 196.4
O -0.893 -2.371 -1.849 492.4 36.0 -245.1
C 0.307 -1.717 -1.550 157.6 144.0 34.1
O 1.440 -1.586 -2.133 -451.5 -146.8 94.6
C 0.214 -0.929 -0.160 -839.1 -631.7 -166.6
O -0.854 -1.237 0.498 413.3 193.6 -155.2
C 1.320 -0.233 0.152 -17.3 807.2 391.8
C 0.914 0.701 1.530 -39.1 -498.2 -222.3
C -0.069 1.681 1.179 -144.4 207.8 186.3
O -0.490 1.913 0.083 -32.7 11.3 -91.4
C -0.564 2.583 2.459 110.5 -298.3 -221.3
N -1.636 3.286 2.149 -25.3 109.3 281.0
O -0.033 2.327 3.505 7.4 66.3 123.4
H -1.514 -3.385 -3.321 -425.1 -187.1 -136.9
H 0.156 -3.821 -3.182 70.4 -75.3 32.4
H -0.241 -2.277 -4.021 -69.7 -98.6 89.0
H 1.670 0.524 -0.541 -32.5 -31.7 -61.1
H 2.108 -0.750 0.418 364.7 -294.8 111.0
H 1.727 1.163 1.871 345.9 218.5 90.9
H 0.751 0.030 2.397 -87.8 38.1 -65.2
H -1.994 3.847 2.956 7.9 -39.6 -175.2
H -1.749 3.419 1.180 -70.5 54.5 -90.9